**Calculated tautomers (gas phase, 298.15 K, ±0.4 kcal/mol)**

| tautomer A | tautomer B | ΔH (A to B) (kcal/mol) | ΔG (A to B) (kcal/mol) | B at equilibrium (%) |
| --- | --- | --- | --- | --- |
| OC(O)=CCC1CO1 | O=C(O)CCC1CO1 | -21.4 | -22.3 | >99 |